Torsional profiles, calculated (gas phase, the rest relaxed at each angle, atoms numbered as in the SMILES, hydrogens last, ±0.4 kJ/mol):

CS(=O)(=O)[C@@H]1CNC1=O:

C1-S2-C5-C6 angle (degrees),energy (kJ/mol)
0,38
30,25
60,13
90,13
120,12
150,1
180,5
210,21
240,28
270,21
300,20
330,35

NCN=C=S:

N1-C2-N3-C4 angle (degrees),energy (kJ/mol)
0,0
30,0
60,1
90,2
120,2
150,3
180,3
210,3
240,2
270,2
300,1
330,0

CC(=O)C[S@@](C)=O:

C2-C4-S5-C6 angle (degrees),energy (kJ/mol)
0,20
30,11
60,2
90,2
120,10
150,6
180,0
210,6
240,14
270,12
300,19
330,22

Cl/C=C/CCl:

C2-C3-C4-Cl5 angle (degrees),energy (kJ/mol)
0,2
30,6
60,11
90,4
120,0
150,6
180,13
210,6
240,0
270,4
300,11
330,6